Bond dissociation enthalpies, computed (isolated molecules, 298.15 K, ±0.6 kcal/mol)

C=CCCC(N)(O)c1ccc(Cl)cc1:

{"bond": "C-C", "radicals_formed": "vinyl radical, [CH]=C + [CH2]CC(N)(O)c1ccc(Cl)cc1", "bond_dissociation_enthalpy_kcal_per_mol": 100.7}
{"bond": "C-C", "radicals_formed": "allyl radical, [CH2]C=C + [CH2]C(N)(O)c1ccc(Cl)cc1", "bond_dissociation_enthalpy_kcal_per_mol": 76.6}
{"bond": "C-C", "radicals_formed": "[CH2]CC=C + N[C](O)c1ccc(Cl)cc1", "bond_dissociation_enthalpy_kcal_per_mol": 75.2}
{"bond": "C-N", "radicals_formed": "C=CCC[C](O)c1ccc(Cl)cc1 + amino radical, [NH2]", "bond_dissociation_enthalpy_kcal_per_mol": 77.1}
{"bond": "C-O", "radicals_formed": "C=CCC[C](N)c1ccc(Cl)cc1 + hydroxyl radical, [OH]", "bond_dissociation_enthalpy_kcal_per_mol": 84.1}
{"bond": "C-C", "radicals_formed": "C=CCC[C](N)O + Clc1cc[c]cc1", "bond_dissociation_enthalpy_kcal_per_mol": 99.4}
{"bond": "C-Cl", "radicals_formed": "C=CCCC(N)(O)c1cc[c]cc1 + chlorine atom, [Cl]", "bond_dissociation_enthalpy_kcal_per_mol": 97.3}
{"bond": "C-H", "radicals_formed": "[CH]=CCCC(N)(O)c1ccc(Cl)cc1 + hydrogen atom, [H]", "bond_dissociation_enthalpy_kcal_per_mol": 111.5}
{"bond": "C-H", "radicals_formed": "C=[C]CCC(N)(O)c1ccc(Cl)cc1 + hydrogen atom, [H]", "bond_dissociation_enthalpy_kcal_per_mol": 107.8}
{"bond": "C-H", "radicals_formed": "C=C[CH]CC(N)(O)c1ccc(Cl)cc1 + hydrogen atom, [H]", "bond_dissociation_enthalpy_kcal_per_mol": 84.6}
{"bond": "C-H", "radicals_formed": "C=CC[CH]C(N)(O)c1ccc(Cl)cc1 + hydrogen atom, [H]", "bond_dissociation_enthalpy_kcal_per_mol": 100.4}
{"bond": "N-H", "radicals_formed": "C=CCCC([NH])(O)c1ccc(Cl)cc1 + hydrogen atom, [H]", "bond_dissociation_enthalpy_kcal_per_mol": 103.3}
{"bond": "O-H", "radicals_formed": "C=CCCC(N)([O])c1ccc(Cl)cc1 + hydrogen atom, [H]", "bond_dissociation_enthalpy_kcal_per_mol": 105.6}
{"bond": "C-H", "radicals_formed": "C=CCCC(N)(O)c1[c]cc(Cl)cc1 + hydrogen atom, [H]", "bond_dissociation_enthalpy_kcal_per_mol": 112.9}
{"bond": "C-H", "radicals_formed": "C=CCCC(N)(O)c1c[c]c(Cl)cc1 + hydrogen atom, [H]", "bond_dissociation_enthalpy_kcal_per_mol": 114.2}

C#Cc1cccc(C(F)(F)F)n1:

{"bond": "C-C", "radicals_formed": "[C]#C + FC(F)(F)c1ccc[c]n1", "bond_dissociation_enthalpy_kcal_per_mol": 133.4}
{"bond": "C-C", "radicals_formed": "C#Cc1ccc[c]n1 + F[C](F)F", "bond_dissociation_enthalpy_kcal_per_mol": 103.8}
{"bond": "C-F", "radicals_formed": "C#Cc1cccc([C](F)F)n1 + fluorine atom, [F]", "bond_dissociation_enthalpy_kcal_per_mol": 118.9}
{"bond": "C-H", "radicals_formed": "[C]#Cc1cccc(C(F)(F)F)n1 + hydrogen atom, [H]", "bond_dissociation_enthalpy_kcal_per_mol": 133.9}
{"bond": "C-H", "radicals_formed": "C#Cc1[c]ccc(C(F)(F)F)n1 + hydrogen atom, [H]", "bond_dissociation_enthalpy_kcal_per_mol": 114.6}
{"bond": "C-H", "radicals_formed": "C#Cc1c[c]cc(C(F)(F)F)n1 + hydrogen atom, [H]", "bond_dissociation_enthalpy_kcal_per_mol": 113.1}
{"bond": "C-H", "radicals_formed": "C#Cc1cc[c]c(C(F)(F)F)n1 + hydrogen atom, [H]", "bond_dissociation_enthalpy_kcal_per_mol": 114.9}

CC(=O)c1ccc2cc(C=O)oc2c1:

{"bond": "C-C", "radicals_formed": "methyl radical, [CH3] + O=[C]c1ccc2cc(C=O)oc2c1", "bond_dissociation_enthalpy_kcal_per_mol": 85.2}
{"bond": "C-C", "radicals_formed": "acetyl radical, C[C]=O + O=Cc1cc2cc[c]cc2o1", "bond_dissociation_enthalpy_kcal_per_mol": 98.1}
{"bond": "C-C", "radicals_formed": "CC(=O)c1ccc2c[c]oc2c1 + formyl radical, [CH]=O", "bond_dissociation_enthalpy_kcal_per_mol": 104.7}
{"bond": "C-H", "radicals_formed": "[CH2]C(=O)c1ccc2cc(C=O)oc2c1 + hydrogen atom, [H]", "bond_dissociation_enthalpy_kcal_per_mol": 96.7}
{"bond": "C-H", "radicals_formed": "CC(=O)c1[c]cc2cc(C=O)oc2c1 + hydrogen atom, [H]", "bond_dissociation_enthalpy_kcal_per_mol": 112.6}
{"bond": "C-H", "radicals_formed": "CC(=O)c1c[c]c2cc(C=O)oc2c1 + hydrogen atom, [H]", "bond_dissociation_enthalpy_kcal_per_mol": 113.8}
{"bond": "C-H", "radicals_formed": "CC(=O)c1ccc2[c]c(C=O)oc2c1 + hydrogen atom, [H]", "bond_dissociation_enthalpy_kcal_per_mol": 121.0}
{"bond": "C-H", "radicals_formed": "CC(=O)c1ccc2cc([C]=O)oc2c1 + hydrogen atom, [H]", "bond_dissociation_enthalpy_kcal_per_mol": 91.6}
{"bond": "C-H", "radicals_formed": "CC(=O)c1[c]c2oc(C=O)cc2cc1 + hydrogen atom, [H]", "bond_dissociation_enthalpy_kcal_per_mol": 114.4}